Binding of pairs of molecules, computed (isolated molecules, best geometry found, against the relaxed molecules far apart, ±0.1 kcal/mol)

pair: energy gained on contact (kcal/mol)
CCC[P@@H]S with ethylene (C=C): 2.1